## Conformers (computed, isolated molecules, atoms numbered as in the SMILES, hydrogens last, from a machine-learned potential, ±0.4 kJ/mol)

### CP(C)[C@@H]1CCS[C@@]1(Cl)SC[N+](=O)[O-]

| conformer | shape | energy above the lowest (kJ/mol) |
| --- | --- | --- |
| 1 | C1-P2-C4-C5 -78°; S7-C8-S10-C11 -173°; C8-S10-C11-N12 -93°; S10-C11-N12-O13 12° | 0.0 |
| 2 | C1-P2-C4-C5 -178°; S7-C8-S10-C11 59°; C8-S10-C11-N12 90°; S10-C11-N12-O13 -107° | 4.5 |
| 3 | C1-P2-C4-C5 -178°; S7-C8-S10-C11 54°; C8-S10-C11-N12 80°; S10-C11-N12-O13 61° | 4.8 |
| 4 | C1-P2-C4-C5 -81°; S7-C8-S10-C11 57°; C8-S10-C11-N12 81°; S10-C11-N12-O13 -123° | 4.8 |
| 5 | C1-P2-C4-C5 -150°; S7-C8-S10-C11 -170°; C8-S10-C11-N12 -76°; S10-C11-N12-O13 120° | 10.3 |

### CP(C)[C@@H]1CCS[C@]1(Cl)SC[N+](=O)[O-]

| conformer | shape | energy above the lowest (kJ/mol) |
| --- | --- | --- |
| 1 | C1-P2-C4-C5 -66°; S7-C8-S10-C11 -52°; C8-S10-C11-N12 -92°; S10-C11-N12-O13 -64° | 0.0 |
| 2 | C1-P2-C4-C5 -167°; S7-C8-S10-C11 -66°; C8-S10-C11-N12 76°; S10-C11-N12-O13 52° | 0.3 |
| 3 | C1-P2-C4-C5 -54°; S7-C8-S10-C11 154°; C8-S10-C11-N12 80°; S10-C11-N12-O13 -84° | 0.4 |
| 4 | C1-P2-C4-C5 32°; S7-C8-S10-C11 169°; C8-S10-C11-N12 83°; S10-C11-N12-O13 84° | 1.5 |
| 5 | C1-P2-C4-C5 -71°; S7-C8-S10-C11 52°; C8-S10-C11-N12 81°; S10-C11-N12-O13 45° | 3.0 |

### O=S(=O)(Nc1ccccc1)c1cnncn1

| conformer | shape | energy above the lowest (kJ/mol) |
| --- | --- | --- |
| 1 | O1-S2-N4-C5 171°; S2-N4-C5-C6 62°; O1-S2-C11-C12 115° | 0.0 |
| 2 | O1-S2-N4-C5 56°; S2-N4-C5-C6 119°; O1-S2-C11-C12 17° | 0.0 |
| 3 | O1-S2-N4-C5 -176°; S2-N4-C5-C6 -58°; O1-S2-C11-C12 0° | 8.4 |

### CSc1cc(C2CC2)n[nH]1

| conformer | shape | energy above the lowest (kJ/mol) |
| --- | --- | --- |
| 1 | C1-S2-C3-C4 -86°; C4-C5-C6-C7 145° | 0.0 |
| 2 | C1-S2-C3-C4 17°; C4-C5-C6-C7 148° | 4.4 |
| 3 | C1-S2-C3-C4 -1°; C4-C5-C6-C7 35° | 5.3 |